Reaction energies (calculated, isolated molecules, 298.15 K, ±2 to 5 kJ/mol)

{"reaction": "O=C(Nc1cccc(F)c1)c1cc(OC(F)(F)F)ccn1 + O[N+](=O)[O-] (nitric acid) ⇌ O=C(Nc1cc(F)ccc1[N+](=O)[O-])c1cc(OC(F)(F)F)ccn1 + O (water)", "heat_of_reaction_kj_per_mol": -120.4}
{"reaction": "O=C(Nc1cccc(F)c1)c1cc(OC(F)(F)F)ccn1 + ClCl (chlorine) ⇌ O=C(Nc1cc(F)cc(Cl)c1)c1cc(OC(F)(F)F)ccn1 + Cl (hydrogen chloride)", "heat_of_reaction_kj_per_mol": -119.9}
{"reaction": "O=C(Nc1cccc(F)c1)c1cc(OC(F)(F)F)ccn1 + ClCl (chlorine) ⇌ O=C(Nc1cccc(F)c1)c1cc(OC(F)(F)F)cc(Cl)n1 + Cl (hydrogen chloride)", "heat_of_reaction_kj_per_mol": -123.6}
{"reaction": "CNC1CCNC([Si](C)(C)COC(F)(F)F)N1 + ClCl (chlorine) ⇌ CNC1CC(Cl)NC([Si](C)(C)COC(F)(F)F)N1 + Cl (hydrogen chloride)", "heat_of_reaction_kj_per_mol": -124.5}
{"reaction": "CNC1CCNC([Si](C)(C)COC(F)(F)F)N1 + ClCl (chlorine) ⇌ CNC1CCNC(Cl)([Si](C)(C)COC(F)(F)F)N1 + Cl (hydrogen chloride)", "heat_of_reaction_kj_per_mol": -152.0}
{"reaction": "NCc1csc(S)n1 + ClCl (chlorine) ⇌ NC(Cl)c1csc(S)n1 + Cl (hydrogen chloride)", "heat_of_reaction_kj_per_mol": -140.2}
{"reaction": "NCc1csc(S)n1 + ClCl (chlorine) ⇌ NCc1nc(S)sc1Cl + Cl (hydrogen chloride)", "heat_of_reaction_kj_per_mol": -98.7}
{"reaction": "NCc1csc(S)n1 + O[N+](=O)[O-] (nitric acid) ⇌ NCc1nc(S)sc1[N+](=O)[O-] + O (water)", "heat_of_reaction_kj_per_mol": -99.8}
{"reaction": "NCc1csc(S)n1 + C (methane) ⇌ CN (methylamine) + Cc1csc(S)n1", "heat_of_reaction_kj_per_mol": 17.9}